## Isomers (calculated, gas phase, 298.15 K, machine-learned potential, ±0.2 kcal/mol)

### C7H12OS

isomer: enthalpy above the lowest of these (kcal/mol)
C[C@H]1C[C@@H](S)CCC1=O: 0.0
C[C@H]1CCC(=O)[C@@H](S)C1: 0.7
CS[C@H]1CCCCC1=O: 3.4
CSC1CCC(=O)CC1: 4.1
C1CO[C@H]2SCC[C@H]2C1: 9.9
O=C[C@H]1CCCSCC1: 13.2

### C10H12F2O2

O[C@@H](CCF)[C@H](O)c1ccc(F)cc1: 0.0
O[C@H](CCF)[C@H](O)c1ccc(F)cc1: 0.2

### C10H11NO4

COC(=O)c1cc(OC)ccc1/C=N/O: 0.0
COC(=O)c1cc(OC)ccc1/C=N\O: 2.4